**Bonds broken and formed (computed, isolated molecules, 298.15 K, bond dissociation enthalpies in kJ/mol, from a machine-learned potential, ±1.9 kJ/mol)**

CCC(Br)CC#N + water, O -> N#CCC(Br)CO + methane, C: ΔH 38 kJ/mol
  broken: C-C in CCC(Br)CC#N 372, O-H in water, O 496
  formed: C-O in N#CCC(Br)CO 392, C-H in methane, C 438